Reaction thermochemistry (computed, isolated molecules, 298.15 K, ±0.8 kcal/mol)

reaction,heat of reaction (kcal/mol)
CS(=O)(=O)C(O)C=CC(=O)C1CO1 + ClCl ⇌ CS(=O)(=O)C(O)C=CC(=O)C1OC1Cl + Cl,-28.0
c1ccc2c(c1)CCC2 + O[N+](=O)[O-] ⇌ O=[N+]([O-])c1ccc2c(c1)CCC2 + O,-31.6
COC(=O)c1nccc(C(N)=O)n1 + O[N+](=O)[O-] ⇌ COC(=O)c1nc(C(N)=O)cc([N+](=O)[O-])n1 + O,-24.6